Calculated reaction energies (gas phase, 298.15 K, ±0.7 kcal/mol):

| reaction | type | heat of reaction (kcal/mol) |
| --- | --- | --- |
| Fc1cccnc1Cl + nitric acid, O[N+](=O)[O-] ⇌ O=[N+]([O-])c1ccnc(Cl)c1F + water, O | nitration of the aromatic ring with nitric acid | -19.9 |
| Fc1cccnc1Cl + chlorine, ClCl ⇌ Fc1ccc(Cl)nc1Cl + hydrogen chloride, Cl | chlorination of the aromatic ring | -28.9 |
| Fc1cccnc1Cl + nitric acid, O[N+](=O)[O-] ⇌ O=[N+]([O-])c1ccc(F)c(Cl)n1 + water, O | nitration of the aromatic ring with nitric acid | -26.4 |
| Fc1cccnc1Cl + chlorine, ClCl ⇌ Fc1cc(Cl)cnc1Cl + hydrogen chloride, Cl | chlorination of the aromatic ring | -27.1 |
| N#Cc1cccnc1N + methane, C ⇌ hydrogen cyanide, C#N + Cc1cccnc1N | exchange of groups with methane | 9.6 |
| N#Cc1cccnc1N + nitric acid, O[N+](=O)[O-] ⇌ N#Cc1c([N+](=O)[O-])ccnc1N + water, O | nitration of the aromatic ring with nitric acid | -23.0 |
| N#Cc1cccnc1N + nitric acid, O[N+](=O)[O-] ⇌ N#Cc1ccc([N+](=O)[O-])nc1N + water, O | nitration of the aromatic ring with nitric acid | -27.3 |
| N#Cc1cccnc1N + chlorine, ClCl ⇌ N#Cc1c(Cl)ccnc1N + hydrogen chloride, Cl | chlorination of the aromatic ring | -27.9 |